## Bond dissociation enthalpies, calculated (isolated molecules, 298.15 K, ±2 kJ/mol)

### CCCNc1cccc(C(F)(F)F)c1

{"bond": "C-F", "radicals_formed": "CCCNc1cccc([C](F)F)c1 + [F] (fluorine atom)", "bond_dissociation_enthalpy_kj_per_mol": 500.5}
{"bond": "C-H", "radicals_formed": "CCCNc1cc[c]c(C(F)(F)F)c1 + [H] (hydrogen atom)", "bond_dissociation_enthalpy_kj_per_mol": 481.9}
{"bond": "C-H", "radicals_formed": "CCCNc1[c]c(C(F)(F)F)ccc1 + [H] (hydrogen atom)", "bond_dissociation_enthalpy_kj_per_mol": 476.6}
{"bond": "C-H", "radicals_formed": "CCCNc1[c]ccc(C(F)(F)F)c1 + [H] (hydrogen atom)", "bond_dissociation_enthalpy_kj_per_mol": 473.0}
{"bond": "C-H", "radicals_formed": "CCCNc1c[c]cc(C(F)(F)F)c1 + [H] (hydrogen atom)", "bond_dissociation_enthalpy_kj_per_mol": 472.6}
{"bond": "C-C", "radicals_formed": "CCCNc1c[c]ccc1 + F[C](F)F", "bond_dissociation_enthalpy_kj_per_mol": 464.2}
{"bond": "C-N", "radicals_formed": "CCC[NH] + FC(F)(F)c1c[c]ccc1", "bond_dissociation_enthalpy_kj_per_mol": 425.3}
{"bond": "C-H", "radicals_formed": "[CH2]CCNc1cccc(C(F)(F)F)c1 + [H] (hydrogen atom)", "bond_dissociation_enthalpy_kj_per_mol": 422.7}
{"bond": "C-H", "radicals_formed": "C[CH]CNc1cccc(C(F)(F)F)c1 + [H] (hydrogen atom)", "bond_dissociation_enthalpy_kj_per_mol": 415.4}
{"bond": "C-H", "radicals_formed": "CC[CH]Nc1cccc(C(F)(F)F)c1 + [H] (hydrogen atom)", "bond_dissociation_enthalpy_kj_per_mol": 382.2}
{"bond": "C-C", "radicals_formed": "[CH3] (methyl radical) + [CH2]CNc1cccc(C(F)(F)F)c1", "bond_dissociation_enthalpy_kj_per_mol": 376.9}
{"bond": "N-H", "radicals_formed": "CCC[N]c1cccc(C(F)(F)F)c1 + [H] (hydrogen atom)", "bond_dissociation_enthalpy_kj_per_mol": 374.1}
{"bond": "C-C", "radicals_formed": "[CH2]C (ethyl radical) + [CH2]Nc1cccc(C(F)(F)F)c1", "bond_dissociation_enthalpy_kj_per_mol": 337.8}
{"bond": "C-N", "radicals_formed": "[CH2]CC + [NH]c1cccc(C(F)(F)F)c1", "bond_dissociation_enthalpy_kj_per_mol": 313.7}

### COC(=O)C1(C(N)=O)CNC(OC(F)(F)F)C1

{"bond": "C-F", "radicals_formed": "COC(=O)C1(C(N)=O)CNC(O[C](F)F)C1 + [F] (fluorine atom)", "bond_dissociation_enthalpy_kj_per_mol": 533.7}
{"bond": "N-H", "radicals_formed": "COC(=O)C1(C([NH])=O)CNC(OC(F)(F)F)C1 + [H] (hydrogen atom)", "bond_dissociation_enthalpy_kj_per_mol": 481.4}
{"bond": "C-O", "radicals_formed": "COC(=O)C1(C(N)=O)CNC([O])C1 + F[C](F)F", "bond_dissociation_enthalpy_kj_per_mol": 431.9}
{"bond": "C-O", "radicals_formed": "C[O] (methoxy radical) + NC(=O)C1([C]=O)CNC(OC(F)(F)F)C1", "bond_dissociation_enthalpy_kj_per_mol": 427.0}
{"bond": "C-N", "radicals_formed": "COC(=O)C1([C]=O)CNC(OC(F)(F)F)C1 + [NH2] (amino radical)", "bond_dissociation_enthalpy_kj_per_mol": 426.4}
{"bond": "C-H", "radicals_formed": "COC(=O)C1(C(N)=O)[CH]C(OC(F)(F)F)NC1 + [H] (hydrogen atom)", "bond_dissociation_enthalpy_kj_per_mol": 422.8}
{"bond": "C-H", "radicals_formed": "[CH2]OC(=O)C1(C(N)=O)CNC(OC(F)(F)F)C1 + [H] (hydrogen atom)", "bond_dissociation_enthalpy_kj_per_mol": 419.8}
{"bond": "N-H", "radicals_formed": "COC(=O)C1(C(N)=O)C[N]C(OC(F)(F)F)C1 + [H] (hydrogen atom)", "bond_dissociation_enthalpy_kj_per_mol": 413.8}
{"bond": "C-O", "radicals_formed": "COC(=O)C1(C(N)=O)C[CH]NC1 + [O]C(F)(F)F", "bond_dissociation_enthalpy_kj_per_mol": 410.0}
{"bond": "C-H", "radicals_formed": "COC(=O)C1(C(N)=O)CN[C](OC(F)(F)F)C1 + [H] (hydrogen atom)", "bond_dissociation_enthalpy_kj_per_mol": 406.3}
{"bond": "C-H", "radicals_formed": "COC(=O)C1(C(N)=O)[CH]NC(OC(F)(F)F)C1 + [H] (hydrogen atom)", "bond_dissociation_enthalpy_kj_per_mol": 388.1}
{"bond": "C-O", "radicals_formed": "[CH3] (methyl radical) + NC(=O)C1(C([O])=O)CNC(OC(F)(F)F)C1", "bond_dissociation_enthalpy_kj_per_mol": 373.6}
{"bond": "C-C", "radicals_formed": "CO[C]=O + NC(=O)[C]1CNC(OC(F)(F)F)C1", "bond_dissociation_enthalpy_kj_per_mol": 354.3}
{"bond": "C-C", "radicals_formed": "COC(=O)[C]1CNC(OC(F)(F)F)C1 + N[C]=O", "bond_dissociation_enthalpy_kj_per_mol": 324.2}

### CN1CCC(C=O)CC1=O

{"bond": "C-H", "radicals_formed": "CN1C[CH]C(C=O)CC1=O + [H] (hydrogen atom)", "bond_dissociation_enthalpy_kj_per_mol": 419.0}
{"bond": "C-H", "radicals_formed": "CN1CCC(C=O)[CH]C1=O + [H] (hydrogen atom)", "bond_dissociation_enthalpy_kj_per_mol": 393.9}
{"bond": "C-H", "radicals_formed": "[CH2]N1CCC(C=O)CC1=O + [H] (hydrogen atom)", "bond_dissociation_enthalpy_kj_per_mol": 392.2}
{"bond": "C-N", "radicals_formed": "[CH3] (methyl radical) + O=CC1CC[N]C(=O)C1", "bond_dissociation_enthalpy_kj_per_mol": 387.3}
{"bond": "C-H", "radicals_formed": "CN1[CH]CC(C=O)CC1=O + [H] (hydrogen atom)", "bond_dissociation_enthalpy_kj_per_mol": 381.3}
{"bond": "C-H", "radicals_formed": "CN1CCC([C]=O)CC1=O + [H] (hydrogen atom)", "bond_dissociation_enthalpy_kj_per_mol": 375.3}
{"bond": "C-H", "radicals_formed": "CN1CC[C](C=O)CC1=O + [H] (hydrogen atom)", "bond_dissociation_enthalpy_kj_per_mol": 363.2}
{"bond": "C-C", "radicals_formed": "CN1CC[CH]CC1=O + [CH]=O (formyl radical)", "bond_dissociation_enthalpy_kj_per_mol": 342.9}

### C=Cc1ccc2cc(NC(C)=O)oc2c1

{"bond": "C-H", "radicals_formed": "C=Cc1ccc2[c]c(NC(C)=O)oc2c1 + [H] (hydrogen atom)", "bond_dissociation_enthalpy_kj_per_mol": 509.4}
{"bond": "C-N", "radicals_formed": "C=Cc1ccc2c[c]oc2c1 + CC([NH])=O", "bond_dissociation_enthalpy_kj_per_mol": 496.5}
{"bond": "C-C", "radicals_formed": "[CH]=C (vinyl radical) + CC(=O)Nc1cc2cc[c]cc2o1", "bond_dissociation_enthalpy_kj_per_mol": 487.2}
{"bond": "C-H", "radicals_formed": "C=Cc1[c]c2oc(NC(C)=O)cc2cc1 + [H] (hydrogen atom)", "bond_dissociation_enthalpy_kj_per_mol": 479.4}
{"bond": "C-H", "radicals_formed": "C=Cc1c[c]c2cc(NC(C)=O)oc2c1 + [H] (hydrogen atom)", "bond_dissociation_enthalpy_kj_per_mol": 475.1}
{"bond": "C-H", "radicals_formed": "C=Cc1[c]cc2cc(NC(C)=O)oc2c1 + [H] (hydrogen atom)", "bond_dissociation_enthalpy_kj_per_mol": 471.0}
{"bond": "C-H", "radicals_formed": "[CH]=Cc1ccc2cc(NC(C)=O)oc2c1 + [H] (hydrogen atom)", "bond_dissociation_enthalpy_kj_per_mol": 464.1}
{"bond": "C-H", "radicals_formed": "C=[C]c1ccc2cc(NC(C)=O)oc2c1 + [H] (hydrogen atom)", "bond_dissociation_enthalpy_kj_per_mol": 429.3}
{"bond": "C-H", "radicals_formed": "[CH2]C(=O)Nc1cc2ccc(C=C)cc2o1 + [H] (hydrogen atom)", "bond_dissociation_enthalpy_kj_per_mol": 408.1}
{"bond": "C-C", "radicals_formed": "C=Cc1ccc2cc(N[C]=O)oc2c1 + [CH3] (methyl radical)", "bond_dissociation_enthalpy_kj_per_mol": 375.4}
{"bond": "N-H", "radicals_formed": "C=Cc1ccc2cc([N]C(C)=O)oc2c1 + [H] (hydrogen atom)", "bond_dissociation_enthalpy_kj_per_mol": 357.1}
{"bond": "C-N", "radicals_formed": "C=Cc1ccc2cc([NH])oc2c1 + C[C]=O (acetyl radical)", "bond_dissociation_enthalpy_kj_per_mol": 296.6}

### C=CC=CC(OC=C)SC

{"bond": "C-C", "radicals_formed": "[CH]=C (vinyl radical) + [CH]=CC(OC=C)SC", "bond_dissociation_enthalpy_kj_per_mol": 489.9}
{"bond": "C-H", "radicals_formed": "[CH]=COC(C=CC=C)SC + [H] (hydrogen atom)", "bond_dissociation_enthalpy_kj_per_mol": 469.8}
{"bond": "C-H", "radicals_formed": "[CH]=CC=CC(OC=C)SC + [H] (hydrogen atom)", "bond_dissociation_enthalpy_kj_per_mol": 468.2}
{"bond": "C-H", "radicals_formed": "C=CC=[C]C(OC=C)SC + [H] (hydrogen atom)", "bond_dissociation_enthalpy_kj_per_mol": 466.4}
{"bond": "C-H", "radicals_formed": "C=[C]OC(C=CC=C)SC + [H] (hydrogen atom)", "bond_dissociation_enthalpy_kj_per_mol": 456.1}
{"bond": "C-H", "radicals_formed": "C=C[C]=CC(OC=C)SC + [H] (hydrogen atom)", "bond_dissociation_enthalpy_kj_per_mol": 430.8}
{"bond": "C-H", "radicals_formed": "C=[C]C=CC(OC=C)SC + [H] (hydrogen atom)", "bond_dissociation_enthalpy_kj_per_mol": 426.8}
{"bond": "C-C", "radicals_formed": "[CH]=CC=C + C=CO[CH]SC", "bond_dissociation_enthalpy_kj_per_mol": 403.5}
{"bond": "C-O", "radicals_formed": "C=CC=CC([O])SC + [CH]=C (vinyl radical)", "bond_dissociation_enthalpy_kj_per_mol": 401.7}
{"bond": "C-H", "radicals_formed": "[CH2]SC(C=CC=C)OC=C + [H] (hydrogen atom)", "bond_dissociation_enthalpy_kj_per_mol": 397.8}
{"bond": "C-H", "radicals_formed": "C=CC=C[C](OC=C)SC + [H] (hydrogen atom)", "bond_dissociation_enthalpy_kj_per_mol": 322.1}
{"bond": "C-S", "radicals_formed": "C=CC=CC([S])OC=C + [CH3] (methyl radical)", "bond_dissociation_enthalpy_kj_per_mol": 307.8}
{"bond": "C-S", "radicals_formed": "C=CC=C[CH]OC=C + C[S]", "bond_dissociation_enthalpy_kj_per_mol": 218.6}
{"bond": "C-O", "radicals_formed": "C=CC=C[CH]SC + C=C[O]", "bond_dissociation_enthalpy_kj_per_mol": 182.9}

### CSc1ccc2cccc(C(=O)O)c2c1

{"bond": "C-H", "radicals_formed": "CSc1[c]cc2cccc(C(=O)O)c2c1 + [H] (hydrogen atom)", "bond_dissociation_enthalpy_kj_per_mol": 474.9}
{"bond": "C-H", "radicals_formed": "CSc1ccc2c[c]cc(C(=O)O)c2c1 + [H] (hydrogen atom)", "bond_dissociation_enthalpy_kj_per_mol": 474.6}
{"bond": "C-H", "radicals_formed": "CSc1c[c]c2cccc(C(=O)O)c2c1 + [H] (hydrogen atom)", "bond_dissociation_enthalpy_kj_per_mol": 473.3}
{"bond": "C-H", "radicals_formed": "CSc1ccc2[c]ccc(C(=O)O)c2c1 + [H] (hydrogen atom)", "bond_dissociation_enthalpy_kj_per_mol": 472.7}
{"bond": "C-H", "radicals_formed": "CSc1ccc2cc[c]c(C(=O)O)c2c1 + [H] (hydrogen atom)", "bond_dissociation_enthalpy_kj_per_mol": 472.5}
{"bond": "C-H", "radicals_formed": "CSc1[c]c2c(C(=O)O)cccc2cc1 + [H] (hydrogen atom)", "bond_dissociation_enthalpy_kj_per_mol": 465.8}
{"bond": "O-H", "radicals_formed": "CSc1ccc2cccc(C([O])=O)c2c1 + [H] (hydrogen atom)", "bond_dissociation_enthalpy_kj_per_mol": 453.1}
{"bond": "C-O", "radicals_formed": "CSc1ccc2cccc([C]=O)c2c1 + [OH] (hydroxyl radical)", "bond_dissociation_enthalpy_kj_per_mol": 449.0}
{"bond": "C-C", "radicals_formed": "CSc1ccc2ccc[c]c2c1 + O=[C]O", "bond_dissociation_enthalpy_kj_per_mol": 441.8}
{"bond": "C-H", "radicals_formed": "[CH2]Sc1ccc2cccc(C(=O)O)c2c1 + [H] (hydrogen atom)", "bond_dissociation_enthalpy_kj_per_mol": 396.1}
{"bond": "C-S", "radicals_formed": "C[S] + O=C(O)c1cccc2cc[c]cc12", "bond_dissociation_enthalpy_kj_per_mol": 368.1}
{"bond": "C-S", "radicals_formed": "[CH3] (methyl radical) + O=C(O)c1cccc2ccc([S])cc12", "bond_dissociation_enthalpy_kj_per_mol": 289.1}